## Letter cut from germanium, Ge18H26, heated, 1.5 ps at each temperature, calculated

| temperature (K) | bonds left from before heating | pieces | outcome |
| --- | --- | --- | --- |
| 300 | 100% | 1 | holds its shape |
| 700 | 100% | 1 | holds its shape |
| 1100 | 100% | 1 | holds its shape |
| 1600 | 100% | 1 | holds its shape |
| 2200 | 100% | 1 | holds its shape |